Molecules relaxed and distorted: computed positions (Å); atoms in the order of the SMILES, hydrogens last

CC(=O)C[C@@H](O)c1ccncc1

0.580 eV higher:
23
positions
C -2.521 1.593 -2.309
C -2.232 0.984 -0.959
O -3.056 0.963 -0.074
C -0.774 0.458 -0.741
C -0.556 0.044 0.728
O -1.455 -1.036 1.139
C 0.838 -0.459 0.883
C 1.916 0.406 0.920
C 3.247 -0.033 1.002
N 3.527 -1.335 1.126
C 2.492 -2.183 1.110
C 1.143 -1.841 1.024
H -3.513 1.909 -2.347
H -2.274 0.861 -3.099
H -1.798 2.411 -2.465
H -0.072 1.148 -1.056
H -0.721 -0.438 -1.403
H -0.714 0.845 1.353
H -2.318 -0.665 1.036
H 1.758 1.499 0.830
H 4.036 0.598 0.982
H 2.771 -3.279 1.236
H 0.361 -2.538 1.015

Relaxed:
23
positions
C -2.482 1.590 -2.294
C -2.200 0.995 -0.942
O -3.047 0.955 -0.072
C -0.811 0.438 -0.720
C -0.567 0.010 0.725
O -1.453 -1.023 1.096
C 0.848 -0.475 0.890
C 1.909 0.427 0.888
C 3.205 -0.055 1.000
N 3.508 -1.350 1.116
C 2.483 -2.205 1.123
C 1.149 -1.825 1.014
H -3.515 1.918 -2.345
H -2.284 0.851 -3.071
H -1.814 2.433 -2.473
H -0.077 1.183 -1.035
H -0.678 -0.425 -1.380
H -0.714 0.881 1.374
H -2.336 -0.640 1.030
H 1.734 1.493 0.811
H 4.042 0.632 1.004
H 2.740 -3.251 1.223
H 0.359 -2.560 1.037

CC#CC(=O)CCC(=O)C(N)=O

Relaxed:
21
positions
C -0.737 -4.752 -0.674
C -0.782 -3.305 -0.510
C -0.835 -2.108 -0.355
C -0.851 -0.666 -0.200
O -1.572 -0.113 0.602
C 0.077 0.097 -1.120
C 0.084 1.578 -0.812
C 0.710 1.866 0.522
O 1.327 1.054 1.173
C 0.561 3.306 1.034
N 1.095 3.484 2.255
O 0.020 4.161 0.360
H -0.577 -5.236 0.287
H -1.680 -5.114 -1.083
H 0.064 -5.042 -1.349
H -0.250 -0.091 -2.145
H 1.072 -0.338 -1.024
H 0.645 2.137 -1.563
H -0.919 2.000 -0.813
H 1.038 4.382 2.695
H 1.510 2.698 2.723

1.193 eV higher:
21
positions
C -0.682 -4.747 -0.726
C -0.824 -3.308 -0.442
C -0.908 -2.153 -0.330
C -0.884 -0.616 -0.168
O -1.607 -0.188 0.631
C 0.100 0.112 -1.133
C 0.067 1.592 -0.793
C 0.702 1.861 0.545
O 1.393 1.064 1.154
C 0.636 3.294 1.050
N 1.074 3.552 2.263
O 0.077 4.195 0.317
H -0.509 -5.256 0.350
H -1.670 -5.059 -1.046
H 0.085 -5.028 -1.365
H -0.309 -0.115 -2.122
H 1.054 -0.317 -1.045
H 0.635 2.181 -1.546
H -0.932 1.968 -0.809
H 1.035 4.404 2.718
H 1.552 2.711 2.687

CSC(=O)CS(C)(=O)=O

Relaxed:
17
positions
C 3.169 -0.679 0.623
S 1.588 -1.484 0.907
C 0.537 -0.107 0.659
O 0.928 1.008 0.398
C -0.932 -0.437 0.805
S -1.802 -0.322 -0.756
C -1.807 1.401 -1.124
O -1.014 -0.999 -1.740
O -3.149 -0.735 -0.496
H 3.934 -1.427 0.809
H 3.224 -0.331 -0.404
H 3.285 0.157 1.304
H -1.404 0.253 1.503
H -1.102 -1.463 1.129
H -2.374 1.922 -0.359
H -2.300 1.486 -2.089
H -0.782 1.758 -1.171

5.434 eV higher:
17
positions
C 3.169 -0.679 0.623
S 1.588 -1.484 0.907
C 0.537 -0.107 0.659
O 0.928 1.008 0.398
C -0.932 -0.437 0.805
S -2.039 -0.119 -0.461
C -1.807 1.401 -1.124
O -1.014 -0.999 -1.740
O -3.149 -0.735 -0.496
H 3.934 -1.427 0.809
H 3.224 -0.331 -0.404
H 3.285 0.157 1.304
H -1.404 0.253 1.503
H -1.102 -1.463 1.129
H -2.374 1.922 -0.359
H -2.300 1.486 -2.089
H -0.782 1.758 -1.171

CC(=O)CC[C@@H](O)[C@@H](O)C(F)F

Relaxed:
24
positions
C 0.736 -3.180 -1.650
C 0.574 -2.248 -0.482
O 1.308 -2.313 0.483
C -0.551 -1.241 -0.576
C -0.898 -0.557 0.742
C -0.051 0.662 1.086
O 1.342 0.430 0.967
C -0.344 1.847 0.177
O -1.717 2.148 0.270
C 0.502 3.040 0.569
F 0.234 3.433 1.836
F 0.159 4.088 -0.244
H 0.752 -2.618 -2.584
H 1.648 -3.757 -1.543
H -0.121 -3.854 -1.696
H -0.263 -0.519 -1.345
H -1.422 -1.760 -0.981
H -1.938 -0.230 0.723
H -0.800 -1.281 1.551
H -0.299 0.967 2.107
H 1.499 -0.512 1.107
H -0.057 1.595 -0.850
H -1.863 3.005 -0.139
H 1.568 2.858 0.473

0.363 eV higher:
24
positions
C 0.747 -3.157 -1.627
C 0.568 -2.247 -0.457
O 1.312 -2.320 0.493
C -0.546 -1.215 -0.545
C -0.871 -0.547 0.751
C -0.032 0.679 1.081
O 1.350 0.392 0.972
C -0.374 1.855 0.206
O -1.728 2.172 0.276
C 0.485 2.988 0.553
F 0.222 3.445 1.827
F 0.154 4.077 -0.249
H 0.744 -2.617 -2.567
H 1.664 -3.772 -1.559
H -0.170 -3.855 -1.665
H -0.238 -0.512 -1.352
H -1.416 -1.777 -1.001
H -1.885 -0.265 0.719
H -0.778 -1.265 1.570
H -0.288 0.954 2.100
H 1.502 -0.560 1.069
H -0.059 1.594 -0.856
H -1.876 3.014 -0.111
H 1.596 2.836 0.453

C=CC[SiH2]OCC1CCC1

Relaxed:
26
positions
C 3.114 2.239 -1.605
C 2.071 2.025 -0.802
C 0.726 2.660 -0.964
Si -0.550 1.441 -1.562
O -0.612 0.239 -0.451
C -1.472 -0.882 -0.607
C -1.333 -1.800 0.581
C -1.490 -1.214 2.002
C -0.362 -2.164 2.464
C 0.075 -2.289 0.987
H 3.051 2.934 -2.432
H 4.052 1.726 -1.454
H 2.170 1.317 0.014
H 0.773 3.484 -1.680
H 0.376 3.071 -0.014
H -0.172 0.898 -2.887
H -1.879 2.084 -1.690
H -1.213 -1.419 -1.525
H -2.509 -0.540 -0.696
H -2.006 -2.649 0.444
H -2.462 -1.297 2.482
H -1.160 -0.177 2.019
H -0.767 -3.105 2.837
H 0.362 -1.781 3.177
H 0.398 -3.263 0.627
H 0.821 -1.539 0.734

11.635 eV higher:
26
positions
C 3.127 2.261 -1.425
C 2.155 2.087 -0.811
C 0.890 2.707 -0.983
Si -0.408 1.483 -1.744
O -0.605 0.226 -0.219
C -1.377 -0.677 -0.319
C -1.335 -1.762 0.598
C -1.445 -1.267 1.962
C -0.383 -2.194 2.568
C 0.191 -2.211 0.987
H 2.931 2.999 -2.334
H 4.104 1.740 -1.560
H 2.184 1.537 -0.131
H 0.626 3.450 -1.727
H 0.497 2.982 -0.157
H -0.356 0.964 -2.858
H -2.091 2.007 -1.774
H -1.222 -1.314 -1.480
H -2.342 -0.579 -0.580
H -1.975 -2.687 0.459
H -2.509 -1.317 2.535
H -1.257 -0.255 1.974
H -0.762 -3.115 2.890
H 0.344 -1.647 3.078
H 0.152 -3.292 0.750
H 0.728 -1.629 0.708

C[C@@H](O)[C@H](O)C#N

7.554 eV higher:
14
positions
C 0.680 -1.381 -0.544
C 0.539 -0.234 0.273
O 1.283 0.957 -0.087
C -1.000 0.166 0.025
O -1.208 0.743 -1.002
C -1.290 1.154 1.014
N -1.403 2.101 1.998
H 0.311 -2.101 -0.407
H 1.892 -1.599 -0.452
H 0.603 -1.157 -1.728
H 0.518 -0.310 1.517
H 1.168 1.439 0.569
H -1.681 -0.620 0.322
H -0.565 1.345 -1.451

Relaxed:
14
positions
C 0.825 -1.388 -0.591
C 0.469 -0.219 0.297
O 1.283 0.878 -0.093
C -1.002 0.187 0.129
O -1.268 0.626 -1.176
C -1.305 1.245 1.119
N -1.450 2.086 1.901
H 0.235 -2.263 -0.321
H 1.880 -1.626 -0.475
H 0.630 -1.145 -1.633
H 0.643 -0.471 1.346
H 1.249 1.550 0.594
H -1.653 -0.665 0.326
H -0.537 1.204 -1.421

C#CCCOC(=O)OCCC

0.875 eV higher:
23
positions
C -2.185 4.007 -2.944
C -1.627 3.521 -2.131
C -0.859 2.848 -1.088
C 0.068 1.805 -1.698
O 0.905 1.228 -0.689
C 0.335 0.255 0.024
O -0.782 -0.170 -0.131
O 1.214 -0.155 0.932
C 0.770 -1.248 1.757
C 0.992 -2.580 1.076
C 0.582 -3.726 1.989
H -2.785 4.532 -3.796
H -1.535 2.361 -0.385
H -0.263 3.577 -0.537
H 0.754 2.265 -2.403
H -0.504 1.025 -2.192
H 1.370 -1.165 2.660
H -0.280 -1.104 2.004
H 0.411 -2.605 0.154
H 2.046 -2.665 0.806
H 1.148 -3.707 2.921
H -0.477 -3.663 2.240
H 0.756 -4.687 1.511

Relaxed:
23
positions
C -2.239 4.055 -3.022
C -1.627 3.521 -2.131
C -0.859 2.848 -1.088
C 0.068 1.805 -1.698
O 0.905 1.228 -0.689
C 0.335 0.255 0.024
O -0.782 -0.170 -0.131
O 1.214 -0.155 0.932
C 0.770 -1.248 1.757
C 0.992 -2.580 1.076
C 0.582 -3.726 1.989
H -2.785 4.532 -3.796
H -1.535 2.361 -0.385
H -0.263 3.577 -0.537
H 0.754 2.265 -2.403
H -0.504 1.025 -2.192
H 1.370 -1.165 2.660
H -0.280 -1.104 2.004
H 0.411 -2.605 0.154
H 2.046 -2.665 0.806
H 1.148 -3.707 2.921
H -0.477 -3.663 2.240
H 0.756 -4.687 1.511